One bond to hydrogen stretched or pressed: computed positions (Å) and forces (eV/Å, ±0.009); atoms in the order of the SMILES, hydrogens last

molecule,bond,relaxed length (Å),length (Å),"force on H, away from its neighbour (eV/Å)",energy above the relaxed shape (eV)
CO[C@H]1C[C@@H]1/C=C/[S@](C)=O,C7–H19,1.083,1.192,-2.757,0.166

CO[C@H]1C[C@@H]1/C=C/[S@](C)=O:

atom,x (Å),y (Å),z (Å),Fx (eV/Å),Fy (eV/Å),Fz (eV/Å)
C1,-1.862,-3.662,-0.494,-0.001,0.018,0.002
O2,-1.298,-2.676,0.348,0.000,-0.003,-0.002
C3,-0.678,-1.676,-0.389,-0.010,-0.019,0.017
C4,-1.514,-0.559,-0.923,0.001,-0.001,0.010
C5,-0.600,-0.338,0.276,-0.010,-0.005,-0.021
C6,0.610,0.473,0.105,-0.059,-0.006,0.108
C7,1.130,1.270,1.038,-0.956,0.290,2.357
S8,2.645,2.123,0.691,0.005,0.045,0.051
C9,1.967,3.786,0.813,0.022,-0.008,0.036
O10,2.957,1.900,-0.740,-0.022,-0.009,0.020
H11,-1.092,-4.147,-1.099,0.001,-0.003,-0.008
H12,-2.613,-3.226,-1.158,0.002,-0.002,0.000
H13,-2.331,-4.401,0.149,-0.003,-0.003,0.005
H14,0.178,-2.001,-0.971,0.005,0.002,-0.008
H15,-2.572,-0.602,-0.712,-0.001,0.001,-0.003
H16,-1.232,-0.098,-1.857,-0.001,0.003,-0.013
H17,-1.094,-0.287,1.236,0.006,0.003,0.005
H18,1.127,0.427,-0.850,0.009,0.012,0.019
H19,0.685,1.398,2.136,1.024,-0.306,-2.541
H20,1.575,3.944,1.817,0.005,-0.007,-0.022
H21,1.186,3.887,0.064,-0.014,0.003,-0.013
H22,2.784,4.475,0.616,-0.007,-0.002,0.002